**Enthalpies of homolysis, computed (gas phase, 298.15 K, some bonds left out, ±0.02 eV)**

**CC(C)c1coc(N)c1**

bond,radicals formed,enthalpy of homolysis (eV)
C-C,[CH3] (methyl radical) + C[CH]c1coc(N)c1,3.338
N-H,CC(C)c1coc([NH])c1 + [H] (hydrogen atom),3.399
C-H,C[C](C)c1coc(N)c1 + [H] (hydrogen atom),3.733
C-H,[CH2]C(C)c1coc(N)c1 + [H] (hydrogen atom),4.418
C-C,C[CH]C (isopropyl radical) + Nc1c[c]co1,4.676
C-N,CC(C)c1c[c]oc1 + [NH2] (amino radical),4.803
C-H,CC(C)c1[c]c(N)oc1 + [H] (hydrogen atom),5.209
C-H,CC(C)c1[c]oc(N)c1 + [H] (hydrogen atom),5.232

**CS(=O)(=O)c1cc([N+](=O)[O-])[nH]n1**

bond,radicals formed,enthalpy of homolysis (eV)
C-S,[CH3] (methyl radical) + O=[N+]([O-])c1cc([S](=O)=O)n[nH]1,3.211
C-N,CS(=O)(=O)c1c[c][nH]n1 + O=[N+][O-],3.221
C-S,C[S](=O)=O + O=[N+]([O-])c1c[c]n[nH]1,3.609
C-H,[CH2]S(=O)(=O)c1cc([N+](=O)[O-])[nH]n1 + [H] (hydrogen atom),4.552
N-H,CS(=O)(=O)C1=N[N]C([N+](=O)[O-])=C1 + [H] (hydrogen atom),4.973
C-H,CS(=O)(=O)c1[c]c([N+](=O)[O-])[nH]n1 + [H] (hydrogen atom),5.415

**CC(=O)Nc1cnc2cn(P(C)C[N+](=O)[O-])nc2n1**

bond,radicals formed,enthalpy of homolysis (eV)
C-P,C[P]n1cc2ncc(NC(C)=O)nc2n1 + [CH2][N+](=O)[O-],3.054
C-P,CC(=O)Nc1cnc2cn([P]C[N+](=O)[O-])nc2n1 + [CH3] (methyl radical),3.272
N-P,CC(=O)Nc1cnc2c(n1)=N[N]C=2 + C[P]C[N+](=O)[O-],3.376
C-N,C[C]=O (acetyl radical) + CP(C[N+](=O)[O-])n1cc2ncc([NH])nc2n1,3.721
C-C,[CH3] (methyl radical) + CP(C[N+](=O)[O-])n1cc2ncc(N[C]=O)nc2n1,3.872
C-H,CC(=O)Nc1cnc2cn(P(C)[CH][N+](=O)[O-])nc2n1 + [H] (hydrogen atom),4.121
C-H,[CH2]C(=O)Nc1cnc2cn(P(C)C[N+](=O)[O-])nc2n1 + [H] (hydrogen atom),4.256
C-H,[CH2]P(C[N+](=O)[O-])n1cc2ncc(NC(C)=O)nc2n1 + [H] (hydrogen atom),4.364
N-H,CC(=O)[N]c1cnc2cn(P(C)C[N+](=O)[O-])nc2n1 + [H] (hydrogen atom),4.508
C-H,CC(=O)Nc1[c]nc2cn(P(C)C[N+](=O)[O-])nc2n1 + [H] (hydrogen atom),4.653
C-N,CC([NH])=O + CP(C[N+](=O)[O-])n1cc2nc[c]nc2n1,4.747
C-H,CC(=O)Nc1cnc2[c]n(P(C)C[N+](=O)[O-])nc2n1 + [H] (hydrogen atom),5.201

**NC(=O)c1ccc(Br)cc1**

bond,radicals formed,enthalpy of homolysis (eV)
C-Br,NC(=O)c1cc[c]cc1 + [Br] (bromine atom),3.558
C-N,[NH2] (amino radical) + O=[C]c1ccc(Br)cc1,4.259
C-C,N[C]=O + Brc1cc[c]cc1,4.373
N-H,[NH]C(=O)c1ccc(Br)cc1 + [H] (hydrogen atom),4.789
C-H,NC(=O)c1[c]cc(Br)cc1 + [H] (hydrogen atom),4.811
C-H,NC(=O)c1c[c]c(Br)cc1 + [H] (hydrogen atom),4.953